**Calculated bonds broken and formed (gas phase, 298.15 K, bond dissociation enthalpies in kJ/mol, ±1.8 kJ/mol)**

FC(F)(F)OCPCl + [H][H] → Cl + FC(F)(F)OCP: ΔH -1.2 kJ/mol
  broken: Cl-P in FC(F)(F)OCPCl 339.6, H-H in [H][H] 435.4
  formed: Cl-H in Cl 431.1, P-H in FC(F)(F)OCP 345.1

FC(F)CP + CCl → CF + FC(Cl)CP: ΔH 37.4 kJ/mol
  broken: F-C in FC(F)CP 501.1, C-Cl in CCl 349.7
  formed: F-C in CF 461.5, C-Cl in FC(Cl)CP 351.9

FCCP + Cl → FCCl + CP: ΔH 35.5 kJ/mol
  broken: C-C in FCCP 369.6, Cl-H in Cl 431.1
  formed: C-Cl in FCCl 355.1, C-H in CP 410.1